Calculated reaction enthalpies from bond strengths (isolated molecules, 298.15 K, bond dissociation enthalpies in kJ/mol, ±2 kJ/mol)

CC(=O)Oc1cc(CN)on1 + hydrogen bromide, Br → NBr + CC(=O)Oc1cc(C)on1
Broken: N-C in CC(=O)Oc1cc(CN)on1 306, Br-H in hydrogen bromide, Br 365
Formed: N-Br in NBr 218, C-H in CC(=O)Oc1cc(C)on1 377
ΔH = 671 - 595 = 76 kJ/mol

CC(=O)Oc1cc(N(C)C)no1 + methane, C → acetone, CC(C)=O + CN(C)c1cc(O)on1
Broken: C-O in CC(=O)Oc1cc(N(C)C)no1 264, C-H in methane, C 438
Formed: C-C in acetone, CC(C)=O 352, O-H in CN(C)c1cc(O)on1 320
ΔH = 702 - 672 = 30 kJ/mol